**Electron affinities of radicals, calculated (gas phase, 298.15 K, from a machine-learned potential, ±0.02 eV)**

| radical | anion | electron affinity (eV) |
| --- | --- | --- |
| C=COC(=O)[CH]N(C)C | C=COC(=O)[CH-]N(C)C | 1.442 |
| NC(=O)c1coc([S])n1 | NC(=O)c1coc([S-])n1 | 3.115 |
| [NH]C(=O)c1coc(S)n1 | [NH-]C(=O)c1coc(S)n1 | 3.130 |